Bond dissociation enthalpy by substituent (calculated, isolated molecules, 298.15 K, ±0.4 kcal/mol):

| substituent | molecule | product | bond dissociation enthalpy (kcal/mol) |
| --- | --- | --- | --- |
| cyanomethyl | CSCCC#N | [CH3] + N#CCC[S] | 74.0 |
| 2-furyl | CSCc1ccco1 | [CH3] + [S]Cc1ccco1 | 74.9 |
| 4-methylphenyl | CSCc1ccc(C)cc1 | [CH3] + Cc1ccc(C[S])cc1 | 74.9 |
| 4-pyridyl | CSCc1ccncc1 | [CH3] + [S]Cc1ccncc1 | 75.2 |
| nitro | CSC[N+](=O)[O-] | [CH3] + O=[N+]([O-])C[S] | 76.0 |